## Conformers, calculated (isolated molecules, atoms numbered as in the SMILES, hydrogens last, machine-learned potential, ±0.1 kcal/mol)

### C#CC(=C)/C=C\C(N)=O

conformer	shape	relative energy (kcal/mol)
1	C2-C3-C5-C6 -139°; C5-C6-C7-N8 61°; C6-C7-N8-H15 -173°	0.00
2	C2-C3-C5-C6 19°; C5-C6-C7-N8 65°; C6-C7-N8-H15 -20°	0.19
3	C2-C3-C5-C6 -145°; C5-C6-C7-N8 150°; C6-C7-N8-H15 -172°	0.81

### C#CC(=C)/C=C/CC#N

conformer	shape	relative energy (kcal/mol)
1	C2-C3-C5-C6 0°; C5-C6-C7-C8 0°	0.00
2	C2-C3-C5-C6 0°; C5-C6-C7-C8 121°	1.10
3	C2-C3-C5-C6 -141°; C5-C6-C7-C8 2°	3.65
4	C2-C3-C5-C6 -143°; C5-C6-C7-C8 122°	4.10
5	C2-C3-C5-C6 144°; C5-C6-C7-C8 125°	4.27